## Deprotonation enthalpies of COC(=O)C(O)C(C)(C)C, computed (gas phase, 298.15 K, ±0.5 kcal/mol)

| ion formed | atom | deprotonation enthalpy (kcal/mol) |
| --- | --- | --- |
| COC(=O)C([O-])C(C)(C)C | O | 365.8 |
| COC(=O)[C-](O)C(C)(C)C | C | 371.5 |